Calculated geometry and vibrations (isolated molecules, Å, at the energy minimum):

C#C[C@@H]([C@@H](CO)[P@](Oc1nnno1)[C@@H](NC(C)=O)C(C)=O)[N+](=O)[O-], C11H14N5O7P

38
C#C[C@@H]([C@@H](CO)[P@](Oc1nnno1)[C@@H](NC(C)=O)C(C)=O)[N+](=O)[O-]
O -2.117 -0.444 -2.120
H -3.834 1.472 -1.233
H 1.276 -0.107 3.233
O 1.172 -2.463 -0.615
P 1.106 -0.060 0.297
O 1.493 2.364 -2.218
N 2.390 1.505 2.573
C 1.565 1.163 -2.098
O -0.011 -4.196 -0.076
C -2.052 -2.733 0.846
N 2.906 2.553 3.287
H -1.289 -1.634 -0.755
C -2.998 -3.257 1.374
H -3.457 1.715 -2.932
H -1.140 -0.163 1.191
C -0.951 -2.034 0.207
H -0.795 -1.970 2.885
H 2.998 -0.423 -1.880
C -0.357 -0.914 1.069
O 0.358 -0.384 3.343
H 2.409 -0.160 -3.514
H -0.605 2.189 -1.285
N -0.750 1.197 -1.375
N 2.412 3.650 2.959
O 1.458 3.383 1.917
H -2.711 2.761 -1.704
H -3.829 -3.734 1.833
C 0.050 -1.432 2.457
C 0.442 0.399 -1.401
C 2.720 0.346 -2.599
C -1.941 0.733 -1.830
O 0.748 1.529 0.886
C -3.045 1.751 -1.927
N 0.154 -3.005 -0.177
H 3.564 0.993 -2.814
C 1.531 2.075 1.773
H 0.883 -2.136 2.362
H 0.246 -0.529 -1.937

Vibrational wavenumbers, cm⁻¹: 21, 30, 39, 44, 46, 57, 65, 70, 76, 92, 96, 103, 116, 120, 132, 144, 147, 178, 188, 200, 214, 218, 295, 314, 328, 340, 363, 367, 394, 420, 433, 498, 506, 534, 538, 560, 561, 607, 615, 631, 642, 656, 659, 677, 696, 723, 732, 753, 782, 801, 844, 870, 875, 954, 982, 992, 1009, 1012, 1017, 1036, 1047, 1060, 1063, 1105, 1109, 1144, 1161, 1175, 1180, 1219, 1254, 1284, 1298, 1333, 1352, 1376, 1388, 1402, 1410, 1411, 1419, 1422, 1443, 1470, 1480, 1485, 1494, 1512, 1549, 1610, 1621, 1720, 1775, 2188, 3014, 3014, 3044, 3061, 3070, 3104, 3108, 3117, 3145, 3155, 3168, 3458, 3615, 3734
Zero-point energy: 713 kJ/mol
Entropy at 298.15 K (vibrations below 60 cm^-1 counted as 60): 726.3 J/(mol K)
Rotational constants (GHz): 0.278, 0.190, 0.154

C=C/C=C(\B(O)O)C(=O)C(F)F, C6H7BF2O3

19
C=C/C=C(\B(O)O)C(=O)C(F)F
C -1.465 -2.496 -1.306
O 1.437 -1.646 1.618
O 1.015 2.513 0.813
C 0.355 0.278 0.335
H 2.081 -1.840 2.303
H -2.073 -1.908 -1.982
C -0.600 -1.908 -0.465
H 1.997 1.436 1.921
H -0.478 3.508 -0.768
B 1.357 -0.298 1.417
F -0.375 2.025 -2.097
H -1.581 -3.569 -1.336
C -0.625 2.433 -0.829
C 0.314 1.740 0.171
C -0.470 -0.467 -0.451
O 2.146 0.510 2.162
H -1.119 0.033 -1.159
F -1.922 2.148 -0.554
H 0.006 -2.493 0.208

Vibrational wavenumbers, cm⁻¹: 25, 69, 80, 118, 133, 167, 205, 236, 259, 318, 322, 369, 409, 471, 482, 567, 602, 637, 659, 710, 731, 778, 818, 956, 959, 976, 987, 1041, 1049, 1108, 1124, 1150, 1220, 1316, 1332, 1344, 1380, 1390, 1417, 1452, 1472, 1608, 1666, 1696, 3131, 3147, 3179, 3231, 3251, 3671, 3845
Zero-point energy: 354 kJ/mol
Entropy at 298.15 K (vibrations below 60 cm^-1 counted as 60): 455.5 J/(mol K)
Rotational constants (GHz): 0.998, 0.786, 0.478

COC(=O)C(=O)N(O)c1ccncn1, C7H7N3O4

21
COC(=O)C(=O)N(O)c1ccncn1
C 0.591 -1.104 0.071
H 1.685 0.806 -2.281
O -2.285 -0.464 2.063
C -1.485 -0.256 1.165
C 1.528 -2.134 0.037
O -1.078 2.000 0.698
N 2.604 -0.955 -1.749
C -1.226 3.161 -0.134
C 1.646 -0.043 -1.613
H 3.297 -2.746 -1.006
N -0.456 -1.128 0.979
H -2.277 3.411 -0.244
O -0.450 -2.199 1.859
H 1.475 -2.976 0.705
C 2.526 -1.994 -0.910
O -2.345 0.840 -0.769
H -0.690 3.952 0.376
H -1.243 -1.992 2.395
H -0.794 2.965 -1.112
C -1.662 0.913 0.213
N 0.639 -0.056 -0.742

Vibrational wavenumbers, cm⁻¹: 24, 58, 67, 112, 143, 147, 166, 214, 256, 282, 344, 353, 381, 392, 421, 503, 522, 547, 677, 731, 750, 768, 782, 827, 850, 965, 981, 1007, 1022, 1046, 1093, 1106, 1182, 1195, 1218, 1238, 1267, 1332, 1365, 1416, 1425, 1479, 1497, 1505, 1508, 1545, 1623, 1630, 1714, 1816, 3070, 3155, 3188, 3191, 3196, 3255, 3537
Zero-point energy: 395 kJ/mol
Entropy at 298.15 K (vibrations below 60 cm^-1 counted as 60): 470.8 J/(mol K)
Rotational constants (GHz): 1.054, 0.585, 0.409

CCc1nonc1C[C@@]1(CC(=O)c2ccoc2)CCN1, C14H17N3O3

37
CCc1nonc1C[C@@]1(CC(=O)c2ccoc2)CCN1
C 1.101 0.400 -1.393
O 0.341 1.483 2.442
H -1.638 -1.594 0.854
H -4.187 -0.007 -1.498
H -3.721 -0.723 0.059
O 1.649 3.839 -0.357
C 1.758 -2.703 2.545
N -0.588 0.878 1.644
C 2.008 2.551 -0.487
H 0.787 -3.059 2.201
H 1.670 -2.462 3.603
H -0.525 0.294 -2.796
N 1.463 0.703 2.556
C -2.413 -1.397 -1.579
C -1.252 -0.562 -0.991
H 2.348 -1.738 0.694
H 3.177 -1.130 2.115
C 0.407 3.964 -0.913
H 0.244 -1.250 -2.363
H -0.020 4.949 -0.880
C -3.351 -0.378 -0.910
H -2.477 -2.436 -1.265
C 1.029 1.838 -1.117
C 1.242 -0.363 1.841
C -0.025 2.777 -1.392
C -0.057 -0.247 1.252
H -0.976 2.567 -1.848
C -0.109 -0.293 -1.976
H -2.443 -1.335 -2.664
N -2.210 0.558 -0.820
C 2.217 -1.485 1.746
H 2.965 2.267 -0.089
H -0.108 -2.026 0.106
C -0.770 -1.187 0.332
O 2.108 -0.242 -1.136
H 2.471 -3.518 2.437
H -2.115 1.068 0.050

Vibrational wavenumbers, cm⁻¹: 31, 42, 54, 65, 79, 94, 120, 132, 152, 165, 172, 206, 209, 256, 259, 271, 336, 357, 393, 421, 432, 473, 506, 585, 618, 627, 629, 653, 682, 714, 746, 753, 780, 797, 804, 814, 851, 882, 887, 894, 916, 919, 936, 951, 959, 980, 990, 991, 1027, 1038, 1047, 1070, 1089, 1110, 1111, 1124, 1139, 1166, 1175, 1206, 1212, 1226, 1253, 1262, 1272, 1285, 1298, 1318, 1333, 1355, 1362, 1373, 1412, 1412, 1417, 1447, 1469, 1478, 1490, 1498, 1506, 1508, 1527, 1534, 1544, 1606, 1616, 1713, 3027, 3042, 3042, 3050, 3072, 3079, 3090, 3102, 3108, 3110, 3126, 3133, 3141, 3265, 3290, 3297, 3513
Zero-point energy: 790 kJ/mol
Entropy at 298.15 K (vibrations below 60 cm^-1 counted as 60): 574.1 J/(mol K)
Rotational constants (GHz): 0.398, 0.379, 0.265